Conformers, computed (isolated molecules, atoms numbered as in the SMILES, hydrogens last, ±0.1 kcal/mol)

CC(=O)O[C@H]1C[C@H]1/C=C\O

{"conformer": "1", "shape": "C1-C2-O4-C5 178°; C2-O4-C5-C6 -152°; C6-C7-C8-C9 162°; C8-C9-O10-H20 -29°; hydrogen bond O10-H···O3 1.99 Å", "relative_energy_kcal_per_mol": 0.00}
{"conformer": "2", "shape": "C1-C2-O4-C5 178°; C2-O4-C5-C6 -154°; C6-C7-C8-C9 -54°; C8-C9-O10-H20 1°", "relative_energy_kcal_per_mol": 2.33}
{"conformer": "3", "shape": "C1-C2-O4-C5 -178°; C2-O4-C5-C6 87°; C6-C7-C8-C9 110°; C8-C9-O10-H20 -18°", "relative_energy_kcal_per_mol": 2.71}
{"conformer": "4", "shape": "C1-C2-O4-C5 -178°; C2-O4-C5-C6 89°; C6-C7-C8-C9 -57°; C8-C9-O10-H20 2°", "relative_energy_kcal_per_mol": 3.10}
{"conformer": "5", "shape": "C1-C2-O4-C5 -178°; C2-O4-C5-C6 92°; C6-C7-C8-C9 -141°; C8-C9-O10-H20 -179°", "relative_energy_kcal_per_mol": 4.17}

CC(=O)O[C@H]1C[C@@H]1/C=C/O

{"conformer": "1", "shape": "C1-C2-O4-C5 180°; C2-O4-C5-C6 -154°; C6-C7-C8-C9 29°; C8-C9-O10-H20 0°", "relative_energy_kcal_per_mol": 0.00}
{"conformer": "2", "shape": "C1-C2-O4-C5 179°; C2-O4-C5-C6 -160°; C6-C7-C8-C9 -112°; C8-C9-O10-H20 1°", "relative_energy_kcal_per_mol": 0.00}
{"conformer": "3", "shape": "C1-C2-O4-C5 179°; C2-O4-C5-C6 -161°; C6-C7-C8-C9 -112°; C8-C9-O10-H20 -180°", "relative_energy_kcal_per_mol": 0.60}
{"conformer": "4", "shape": "C1-C2-O4-C5 -177°; C2-O4-C5-C6 94°; C6-C7-C8-C9 27°; C8-C9-O10-H20 -1°", "relative_energy_kcal_per_mol": 0.75}
{"conformer": "5", "shape": "C1-C2-O4-C5 -179°; C2-O4-C5-C6 90°; C6-C7-C8-C9 -104°; C8-C9-O10-H20 1°", "relative_energy_kcal_per_mol": 1.18}

OCC[C@H]1CCS[C@H]([C@H](O)F)S1

{"conformer": "1", "shape": "H13-O1-C2-C3 66°; O1-C2-C3-C4 179°; C2-C3-C4-C5 -57°; S7-C8-C9-O10 51°; C8-C9-O10-H25 -45°; C3 on C4 equatorial; C9 on C8 axial", "relative_energy_kcal_per_mol": 0.00}
{"conformer": "2", "shape": "H13-O1-C2-C3 -163°; O1-C2-C3-C4 86°; C2-C3-C4-C5 179°; S7-C8-C9-O10 50°; C8-C9-O10-H25 -44°; C3 on C4 equatorial; C9 on C8 axial", "relative_energy_kcal_per_mol": 0.50}
{"conformer": "3", "shape": "H13-O1-C2-C3 77°; O1-C2-C3-C4 -50°; C2-C3-C4-C5 -178°; S7-C8-C9-O10 -74°; C8-C9-O10-H25 173°; C3 on C4 equatorial; C9 on C8 axial", "relative_energy_kcal_per_mol": 0.79}
{"conformer": "4", "shape": "H13-O1-C2-C3 -69°; O1-C2-C3-C4 -45°; C2-C3-C4-C5 -180°; S7-C8-C9-O10 -77°; C8-C9-O10-H25 -53°; hydrogen bond O10-H···O1 2.06 Å", "relative_energy_kcal_per_mol": 1.43}
{"conformer": "5", "shape": "H13-O1-C2-C3 -174°; O1-C2-C3-C4 -171°; C2-C3-C4-C5 174°; S7-C8-C9-O10 -74°; C8-C9-O10-H25 173°; C3 on C4 equatorial; C9 on C8 axial", "relative_energy_kcal_per_mol": 2.48}

OCC[C@H]1CCS[C@@H]([C@@H](O)F)S1

{"conformer": "1", "shape": "H13-O1-C2-C3 174°; O1-C2-C3-C4 53°; C2-C3-C4-C5 59°; S7-C8-C9-O10 -60°; C8-C9-O10-H25 43°; C3 on C4 equatorial; C9 on C8 equatorial", "relative_energy_kcal_per_mol": 0.00}
{"conformer": "2", "shape": "H13-O1-C2-C3 175°; O1-C2-C3-C4 54°; C2-C3-C4-C5 61°; S7-C8-C9-O10 62°; C8-C9-O10-H25 37°; C3 on C4 equatorial; C9 on C8 equatorial", "relative_energy_kcal_per_mol": 0.17}
{"conformer": "3", "shape": "H13-O1-C2-C3 81°; O1-C2-C3-C4 -51°; C2-C3-C4-C5 -180°; S7-C8-C9-O10 74°; C8-C9-O10-H25 47°", "relative_energy_kcal_per_mol": 0.52}
{"conformer": "4", "shape": "H13-O1-C2-C3 -71°; O1-C2-C3-C4 -170°; C2-C3-C4-C5 174°; S7-C8-C9-O10 62°; C8-C9-O10-H25 38°; C3 on C4 equatorial; C9 on C8 equatorial", "relative_energy_kcal_per_mol": 1.03}
{"conformer": "5", "shape": "H13-O1-C2-C3 -67°; O1-C2-C3-C4 -75°; C2-C3-C4-C5 67°; S7-C8-C9-O10 -60°; C8-C9-O10-H25 43°; C3 on C4 equatorial; C9 on C8 equatorial", "relative_energy_kcal_per_mol": 1.20}